## Calculated deprotonation enthalpies (gas phase, 298.15 K, from a machine-learned potential, ±2 kJ/mol)

### CP(C)C=CC(N)=O

ion formed: atom | deprotonation enthalpy (kJ/mol)
- CP(C)C=CC([NH-])=O: N | 1480.0

### CC(=O)COC(=O)CC#N

- CC(=O)COC(=O)[CH-]C#N: C | 1390.1
- CC(=O)[CH-]OC(=O)CC#N: C | 1473.2
- [CH2-]C(=O)COC(=O)CC#N: C | 1473.6

### CC(=O)CCC(O)C(N)O

- CC(=O)[CH-]CC(O)C(N)O: C | 1457.0
- [CH2-]C(=O)CCC(O)C(N)O: C | 1459.1
- CC(=O)CCC(O)C(N)[O-]: O | 1484.4
- CC(=O)CCC([O-])C(N)O: O | 1496.0
- CC(=O)CCC(O)C([NH-])O: N | 1557.1

### CN(CC1CC1)C(=O)CCF

- CN(CC1CC1)C(=O)[CH-]CF: C | 1521.2

### CC1CCC(S)C(N(C)C)C1

- CC1CCC([S-])C(N(C)C)C1: S | 1472.8

### COc1ccc(C2CCC2CC(C)=O)cc1

- COc1ccc(C2CCC2[CH-]C(C)=O)cc1: C | 1508.8
- [CH2-]C(=O)CC1CCC1c1ccc(OC)cc1: C | 1516.8

### CCN(C)C(=O)CO

- CCN(C)C(=O)C[O-]: O | 1544.0
- CCN(C)C(=O)[CH-]O: C | 1564.6

### O=C(CCO)C(=O)Cc1ccccc1

- O=C([CH-]c1ccccc1)C(=O)CCO: C | 1380.1
- O=C([CH-]CO)C(=O)Cc1ccccc1: C | 1428.2